Bonds broken and formed, calculated (gas phase, 298.15 K, bond dissociation enthalpies in kcal/mol, from a machine-learned potential, ±0.5 kcal/mol)

NC(=O)c1ccnc(O)c1 + ClCl -> Cl + NC(=O)c1ccnc(O)c1Cl
Broken: H-C in NC(=O)c1ccnc(O)c1 113.0, Cl-Cl in ClCl 57.8
Formed: H-Cl in Cl 103.0, C-Cl in NC(=O)c1ccnc(O)c1Cl 92.6
ΔH = 170.8 - 195.6 = -24.8 kcal/mol

C1CCOCC1 + N -> NC1CCCCO1 + [H][H]
Broken: C-H in C1CCOCC1 96.0, N-H in N 107.2
Formed: C-N in NC1CCCCO1 90.2, H-H in [H][H] 104.1
ΔH = 203.2 - 194.3 = 8.9 kcal/mol

CS(=O)(=O)c1c[nH]c(C(=O)O)n1 + CCl -> C + O=C(O)c1nc(S(=O)(=O)CCl)c[nH]1
Broken: H-C in CS(=O)(=O)c1c[nH]c(C(=O)O)n1 104.7, C-Cl in CCl 83.6
Formed: H-C in C 104.7, C-Cl in O=C(O)c1nc(S(=O)(=O)CCl)c[nH]1 82.6
ΔH = 188.3 - 187.3 = 1.0 kcal/mol

C=CCC#CN(C)C + ClCl -> CN(C)C#CCCl + C=CCl
Broken: C-C in C=CCC#CN(C)C 86.6, Cl-Cl in ClCl 57.8
Formed: C-Cl in CN(C)C#CCCl 69.1, C-Cl in C=CCl 94.6
ΔH = 144.4 - 163.7 = -19.3 kcal/mol

C#CC(=O)CCOC + CCl -> C#CC + COCCC(=O)Cl
Broken: C-C in C#CC(=O)CCOC 115.1, C-Cl in CCl 83.6
Formed: C-C in C#CC 126.2, C-Cl in COCCC(=O)Cl 84.5
ΔH = 198.7 - 210.7 = -12.0 kcal/mol